Conformers, computed (isolated molecules, atoms numbered as in the SMILES, hydrogens last, ±0.1 kcal/mol)

O=C(CCF)/N=C/c1ccc(Cl)cc1

conformer: shape | energy above the lowest (kcal/mol)
1: O1-C2-C3-C4 27°; C2-C3-C4-F5 70°; O1-C2-N6-C7 -45°; N6-C7-C8-C9 -1° | 0.00
2: O1-C2-C3-C4 138°; C2-C3-C4-F5 -58°; O1-C2-N6-C7 -49°; N6-C7-C8-C9 179° | 0.01
3: O1-C2-C3-C4 -95°; C2-C3-C4-F5 -179°; O1-C2-N6-C7 -42°; N6-C7-C8-C9 0° | 1.12

O=C(CCF)/N=C\c1ccc(Cl)cc1

1: O1-C2-C3-C4 23°; C2-C3-C4-F5 71°; O1-C2-N6-C7 -91°; N6-C7-C8-C9 6° | 0.00
2: O1-C2-C3-C4 -3°; C2-C3-C4-F5 -179°; O1-C2-N6-C7 97°; N6-C7-C8-C9 158° | 0.94
3: O1-C2-C3-C4 22°; C2-C3-C4-F5 74°; O1-C2-N6-C7 94°; N6-C7-C8-C9 156° | 1.57

O=C(CCF)/N=C/c1ccc(F)cc1

1: O1-C2-C3-C4 26°; C2-C3-C4-F5 71°; O1-C2-N6-C7 -43°; N6-C7-C8-C9 -180° | 0.00
2: O1-C2-C3-C4 138°; C2-C3-C4-F5 -58°; O1-C2-N6-C7 -51°; N6-C7-C8-C9 178° | 0.03
3: O1-C2-C3-C4 0°; C2-C3-C4-F5 180°; O1-C2-N6-C7 0°; N6-C7-C8-C9 180° | 0.71
4: O1-C2-C3-C4 95°; C2-C3-C4-F5 177°; O1-C2-N6-C7 39°; N6-C7-C8-C9 179° | 1.10

O=C(CCF)/N=C\c1ccc(F)cc1

1: O1-C2-C3-C4 21°; C2-C3-C4-F5 71°; O1-C2-N6-C7 -95°; N6-C7-C8-C9 9° | 0.00
2: O1-C2-C3-C4 -3°; C2-C3-C4-F5 -179°; O1-C2-N6-C7 96°; N6-C7-C8-C9 158° | 0.95